Effects of one substituent (computed, gas phase, 298.15 K, from a machine-learned potential, ±0.5 kcal/mol)

**Addition of hydrogen cyanide to the carbonyl group with C#N**

| substituent | molecule | product | reaction enthalpy (kcal/mol) |
| --- | --- | --- | --- |
| carboxy | CSC(=O)C(=O)C(=O)O | CSC(=O)C(O)(C#N)C(=O)O | -18.2 |
| H | CSC(=O)C=O | CSC(=O)C(O)C#N | -17.7 |
| dihydroxyboryl | CSC(=O)C(=O)B(O)O | CSC(=O)C(O)(C#N)B(O)O | -15.0 |
| ethyl | CCC(=O)C(=O)SC | CCC(O)(C#N)C(=O)SC | -11.8 |
| 4-cyanophenyl | CSC(=O)C(=O)c1ccc(C#N)cc1 | CSC(=O)C(O)(C#N)c1ccc(C#N)cc1 | -11.0 |
| propynyl | CC#CC(=O)C(=O)SC | CC#CC(O)(C#N)C(=O)SC | -8.7 |

**Bond dissociation enthalpy**

| substituent | molecule | product | bond dissociation enthalpy (kcal/mol) |
| --- | --- | --- | --- |
| tert-butyl | CC(C)(C)N1CCC([N+](=O)[O-])C1 | CC(C)(C)N1CC[C]([N+](=O)[O-])C1 + [H] | 92.7 |
| isopropyl | CC(C)N1CCC([N+](=O)[O-])C1 | CC(C)N1CC[C]([N+](=O)[O-])C1 + [H] | 92.9 |
| ethyl | CCN1CCC([N+](=O)[O-])C1 | CCN1CC[C]([N+](=O)[O-])C1 + [H] | 93.1 |
| aminomethyl | NCN1CCC([N+](=O)[O-])C1 | NCN1CC[C]([N+](=O)[O-])C1 + [H] | 93.2 |
| vinyl | C=CN1CCC([N+](=O)[O-])C1 | C=CN1CC[C]([N+](=O)[O-])C1 + [H] | 93.2 |
| hydroxymethyl | O=[N+]([O-])C1CCN(CO)C1 | O=[N+]([O-])[C]1CCN(CO)C1 + [H] | 93.3 |
| methyl | CN1CCC([N+](=O)[O-])C1 | CN1CC[C]([N+](=O)[O-])C1 + [H] | 93.3 |
| benzyl | O=[N+]([O-])C1CCN(Cc2ccccc2)C1 | O=[N+]([O-])[C]1CCN(Cc2ccccc2)C1 + [H] | 93.3 |
| H | O=[N+]([O-])C1CCNC1 | O=[N+]([O-])[C]1CCNC1 + [H] | 93.6 |
| methoxycarbonyl | COC(=O)N1CCC([N+](=O)[O-])C1 | COC(=O)N1CC[C]([N+](=O)[O-])C1 + [H] | 94.5 |
| methylthio | CSN1CCC([N+](=O)[O-])C1 | CSN1CC[C]([N+](=O)[O-])C1 + [H] | 94.5 |
| bromo | O=[N+]([O-])C1CCN(Br)C1 | O=[N+]([O-])[C]1CCN(Br)C1 + [H] | 94.5 |
| methylsulfonyl | CS(=O)(=O)N1CCC([N+](=O)[O-])C1 | CS(=O)(=O)N1CC[C]([N+](=O)[O-])C1 + [H] | 94.6 |
| formyl | O=CN1CCC([N+](=O)[O-])C1 | O=CN1CC[C]([N+](=O)[O-])C1 + [H] | 94.7 |
| methoxy | CON1CCC([N+](=O)[O-])C1 | CON1CC[C]([N+](=O)[O-])C1 + [H] | 94.7 |
| carboxy | O=C(O)N1CCC([N+](=O)[O-])C1 | O=C(O)N1CC[C]([N+](=O)[O-])C1 + [H] | 94.8 |
| hydroxy | O=[N+]([O-])C1CCN(O)C1 | O=[N+]([O-])[C]1CCN(O)C1 + [H] | 94.8 |
| acetyl | CC(=O)N1CCC([N+](=O)[O-])C1 | CC(=O)N1CC[C]([N+](=O)[O-])C1 + [H] | 94.9 |
| acetoxy | CC(=O)ON1CCC([N+](=O)[O-])C1 | CC(=O)ON1CC[C]([N+](=O)[O-])C1 + [H] | 95.1 |
| fluoro | O=[N+]([O-])C1CCN(F)C1 | O=[N+]([O-])[C]1CCN(F)C1 + [H] | 95.2 |

| substituent | molecule | product | bond dissociation enthalpy (kcal/mol) |
| --- | --- | --- | --- |
| formyl | O=CC(O)(O)CCC(=O)O | O=C[C](O)CCC(=O)O + [OH] | 81.6 |
| 4-nitrophenyl | O=C(O)CCC(O)(O)c1ccc([N+](=O)[O-])cc1 | O=C(O)CC[C](O)c1ccc([N+](=O)[O-])cc1 + [OH] | 85.3 |
| 4-pyridyl | O=C(O)CCC(O)(O)c1ccncc1 | O=C(O)CC[C](O)c1ccncc1 + [OH] | 86.8 |
| H | O=C(O)CCC(O)O | O=C(O)CC[CH]O + [OH] | 98.3 |
| ethyl | CCC(O)(O)CCC(=O)O | CC[C](O)CCC(=O)O + [OH] | 99.7 |
| cyclobutyl | O=C(O)CCC(O)(O)C1CCC1 | O=C(O)CC[C](O)C1CCC1 + [OH] | 99.8 |